**Deprotonation enthalpies of CCNc1cccnc1, calculated (isolated molecules, 298.15 K, ±0.5 kcal/mol)**

| ion formed | atom | deprotonation enthalpy (kcal/mol) |
| --- | --- | --- |
| CC[N-]c1cccnc1 | N | 358.9 |